# Bond dissociation enthalpy by substituent, computed (gas phase, 298.15 K, machine-learned potential, ±3 kJ/mol)

substituent: molecule; product; bond dissociation enthalpy (kJ/mol)
ethyl: CCc1c[nH]c2cc(C(F)(F)F)ccc12; CCc1c[nH]c2[c]c(C(F)(F)F)ccc12 + [H]; 480
cyclopropyl: FC(F)(F)c1ccc2c(C3CC3)c[nH]c2c1; FC(F)(F)c1[c]c2[nH]cc(C3CC3)c2cc1 + [H]; 481
aminomethyl: NCc1c[nH]c2cc(C(F)(F)F)ccc12; NCc1c[nH]c2[c]c(C(F)(F)F)ccc12 + [H]; 481
H: FC(F)(F)c1ccc2cc[nH]c2c1; FC(F)(F)c1[c]c2[nH]ccc2cc1 + [H]; 481
amino: Nc1c[nH]c2cc(C(F)(F)F)ccc12; Nc1c[nH]c2[c]c(C(F)(F)F)ccc12 + [H]; 481
vinyl: C=Cc1c[nH]c2cc(C(F)(F)F)ccc12; C=Cc1c[nH]c2[c]c(C(F)(F)F)ccc12 + [H]; 481
hydroxy: Oc1c[nH]c2cc(C(F)(F)F)ccc12; Oc1c[nH]c2[c]c(C(F)(F)F)ccc12 + [H]; 482
bromo: FC(F)(F)c1ccc2c(Br)c[nH]c2c1; FC(F)(F)c1[c]c2[nH]cc(Br)c2cc1 + [H]; 482
ethynyl: C#Cc1c[nH]c2cc(C(F)(F)F)ccc12; C#Cc1c[nH]c2[c]c(C(F)(F)F)ccc12 + [H]; 482
trifluoromethyl: FC(F)(F)c1ccc2c(C(F)(F)F)c[nH]c2c1; FC(F)(F)c1[c]c2[nH]cc(C(F)(F)F)c2cc1 + [H]; 483
methylsulfonyl: CS(=O)(=O)c1c[nH]c2cc(C(F)(F)F)ccc12; CS(=O)(=O)c1c[nH]c2[c]c(C(F)(F)F)ccc12 + [H]; 483
cyano: N#Cc1c[nH]c2cc(C(F)(F)F)ccc12; N#Cc1c[nH]c2[c]c(C(F)(F)F)ccc12 + [H]; 483